## Calculated reaction energies (isolated molecules, 298.15 K, machine-learned potential, ±0.6 kcal/mol)

| reaction | type | reaction enthalpy (kcal/mol) | ΔG (kcal/mol) |
| --- | --- | --- | --- |
| OC1CC(CCCl)CO1 + Cl (hydrogen chloride) = CCC1COC(O)C1 + ClCl (chlorine) | reverse of the chlorination of a saturated carbon | 28.4 | 28.0 |
| CC (ethane) + CC1COC(O)C1 = CCC1COC(O)C1 + C (methane) | reverse of the exchange of groups with methane | -2.6 | -2.0 |
| CC (ethane) + CC(=O)OC1CC(C)CO1 = CCC1COC(OC(C)=O)C1 + C (methane) | reverse of the exchange of groups with methane | -2.6 | -1.8 |
| CCC1COC(OC(C)=O)C1Cl + Cl (hydrogen chloride) = CCC1COC(OC(C)=O)C1 + ClCl (chlorine) | reverse of the chlorination of a saturated carbon | 29.3 | 28.3 |